Computed positions (Å), displacements from the relaxed shape (Å), forces (eV/Å, ±0.009) and work on the way back, half of force times distance (eV), distorted molecules. Atoms in the order of the SMILES, hydrogens last

CC(=O)OC(C(=O)O)C(=O)O

17
positions, displacements, forces, work
C 1.639 -1.462 -1.804 -0.006 -0.004 0.026 -0.051 0.448 -1.775 0.024
C 0.483 -0.619 -1.400 0.009 0.015 0.003 0.802 -0.525 0.944 -0.001
O -0.503 -0.459 -2.029 0.039 -0.005 -0.014 -1.370 0.501 -0.742 0.023
O 0.656 -0.078 -0.148 -0.036 0.011 0.027 1.893 -1.011 -0.901 0.052
C -0.394 0.614 0.343 0.026 0.003 0.002 -2.728 0.896 -0.113 0.034
C 0.053 1.366 1.580 -0.028 -0.021 0.032 2.094 1.329 -4.178 0.110
O -0.312 1.201 2.665 -0.020 -0.016 -0.009 -0.890 -0.239 3.148 0.003
O 1.000 2.300 1.151 0.009 0.002 -0.029 -0.976 -0.789 1.267 0.024
C -1.528 -0.340 0.747 -0.011 0.015 -0.010 1.073 -2.824 0.034 0.027
O -1.362 -1.552 0.869 0.010 -0.016 -0.017 -0.263 2.091 -0.226 0.016
O -2.669 0.270 0.946 -0.005 -0.036 -0.004 -0.145 1.462 -0.186 0.026
H 2.555 -0.918 -1.687 -0.015 -0.007 -0.020 0.496 0.164 0.239 0.007
H 1.542 -1.750 -2.874 0.009 -0.024 0.000 -0.103 0.391 0.782 0.005
H 1.672 -2.363 -1.255 -0.002 -0.005 -0.037 0.024 -0.839 0.910 0.015
H -0.812 1.332 -0.416 0.010 0.028 -0.017 0.363 -0.506 0.750 0.012
H 1.274 2.728 1.975 -0.011 -0.011 -0.014 0.185 0.160 -0.183 0.001
H -3.327 -0.348 1.237 -0.012 -0.009 -0.015 -0.403 -0.710 0.229 -0.004

Sum of the work: 0.372 eV. Energy above the relaxed shape: 0.374 eV

C=CC[C@H](F)S

13
positions, displacements, forces, work
C -0.930 1.145 1.752 -0.013 0.058 -0.016 -0.775 0.377 -1.732 -0.030
C -0.051 0.322 1.232 -0.066 -0.005 0.037 2.486 -0.673 -2.424 0.125
C 0.289 0.318 -0.331 0.002 -0.004 -0.053 0.404 0.789 3.264 0.088
C 0.054 -1.007 -0.904 0.011 0.035 -0.009 -0.143 -2.230 0.076 0.040
F 0.948 -1.988 -0.232 0.076 -0.027 0.035 -1.408 1.587 -1.058 0.093
S 0.224 -1.063 -2.673 -0.054 0.025 0.002 1.009 0.220 -0.073 0.025
H -1.118 1.054 2.747 -0.031 -0.006 -0.086 -0.484 0.145 2.774 0.112
H -1.591 1.816 1.193 -0.062 0.056 0.011 0.467 -0.334 -0.028 0.024
H 0.655 -0.308 1.829 0.040 0.033 0.029 -1.102 0.502 -0.375 0.019
H -0.313 1.091 -0.768 0.033 0.041 0.015 -0.342 0.095 -0.506 0.007
H 1.344 0.588 -0.457 0.015 -0.001 0.017 -0.121 -0.031 -0.006 0.001
H -0.986 -1.348 -0.738 -0.003 0.025 -0.010 0.663 -0.063 0.210 0.003
H 1.404 -0.367 -2.688 -0.018 0.026 -0.011 -0.655 -0.385 -0.123 -0.002

Sum of the work: 0.506 eV. Energy above the relaxed shape: 0.526 eV

COCOCB(O)O

17
positions, displacements, forces, work
C 0.539 -0.009 2.468 -0.010 0.043 -0.033 0.653 -0.441 1.362 0.035
O 0.019 -1.061 1.669 0.007 0.076 -0.097 -2.048 1.369 4.599 0.178
C 0.746 -1.376 0.670 0.035 0.004 0.083 0.115 4.482 -3.896 0.151
O 0.693 -0.303 -0.404 0.099 0.045 -0.053 -2.242 -1.841 1.132 0.182
C -0.734 -0.274 -0.828 0.003 -0.081 0.027 0.818 5.043 0.108 0.202
B -0.738 0.971 -1.943 -0.019 -0.019 -0.043 4.333 -2.438 4.157 0.107
O -1.726 1.486 -2.508 0.142 0.169 0.039 -5.564 -4.436 5.716 0.658
O 0.430 1.604 -2.090 0.001 -0.068 0.058 -0.055 1.558 -1.832 0.106
H 0.518 0.958 2.010 0.039 0.077 0.070 -0.191 0.344 -0.497 0.008
H 1.541 -0.250 2.775 -0.056 -0.012 0.024 1.015 -0.065 -0.623 0.036
H 0.139 0.044 3.486 0.170 0.015 0.072 -1.181 -0.222 -0.604 0.124
H 0.386 -2.170 0.247 0.085 0.137 0.062 -2.685 -4.595 -2.474 0.506
H 1.717 -1.579 0.700 -0.066 -0.103 -0.081 4.611 -0.026 1.457 0.210
H -1.069 -1.098 -1.316 -0.001 0.030 0.004 -0.440 -3.096 -1.173 0.049
H -1.509 -0.037 -0.035 -0.077 -0.049 0.001 1.311 -0.268 -0.405 0.044
H -1.754 1.933 -3.209 -0.012 -0.115 -0.054 0.130 5.712 -8.273 0.106
H 1.137 1.346 -1.559 -0.004 0.038 0.054 1.421 -1.080 1.244 -0.010

Sum of the work: 2.691 eV. Energy above the relaxed shape: 2.894 eV